Electron affinities of radicals (calculated, gas phase, 298.15 K, ±0.02 eV)

radical: anion | electron affinity (eV)
- CC(=O)[C](O)[SiH3]: CC(=O)[C-](O)[SiH3] | 1.871
- N#CC[C](N)C(=O)NCOc1ccccc1: N#CC[C-](N)C(=O)NCOc1ccccc1 | 1.998
- [NH]c1ccc(CP(=O)(O)O)cc1: [NH-]c1ccc(CP(=O)(O)O)cc1 | 2.049
- N#C[CH]C(N)C(=O)NCOc1ccccc1: N#C[CH-]C(N)C(=O)NCOc1ccccc1 | 2.118
- [CH2]C(=O)C(O)[SiH3]: [CH2-]C(=O)C(O)[SiH3] | 2.410
- N#CCC(N)C(=O)[N]COc1ccccc1: N#CCC(N)C(=O)[N-]COc1ccccc1 | 3.636
- Nc1ccc(CP([O])(=O)O)cc1: Nc1ccc(CP(=O)([O-])O)cc1 | 4.271